## Computed electron affinities of radicals (isolated molecules, 298.15 K, machine-learned potential, ±1.9 kJ/mol)

| radical | anion | electron affinity (kJ/mol) |
| --- | --- | --- |
| COB([O])C1CCC1 | COB([O-])C1CCC1 | 287 |